Computed conformers (gas phase, atoms numbered as in the SMILES, hydrogens last, machine-learned potential, ±0.4 kJ/mol)

O/N=C(/COc1ccccc1)[C@@H]1CO1

{"conformer": "1", "shape": "H15-O1-N2-C3 -178°; N2-C3-C4-O5 122°; C3-C4-O5-C6 -76°; C4-O5-C6-C7 179°; N2-C3-C12-C13 -133°", "delta_e_kj_per_mol": 0.00}
{"conformer": "2", "shape": "H15-O1-N2-C3 -179°; N2-C3-C4-O5 112°; C3-C4-O5-C6 178°; C4-O5-C6-C7 1°; N2-C3-C12-C13 -129°", "delta_e_kj_per_mol": 1.03}
{"conformer": "3", "shape": "H15-O1-N2-C3 -177°; N2-C3-C4-O5 -109°; C3-C4-O5-C6 -174°; C4-O5-C6-C7 -3°; N2-C3-C12-C13 -107°", "delta_e_kj_per_mol": 7.00}
{"conformer": "4", "shape": "H15-O1-N2-C3 -178°; N2-C3-C4-O5 -122°; C3-C4-O5-C6 71°; C4-O5-C6-C7 -172°; N2-C3-C12-C13 -93°", "delta_e_kj_per_mol": 7.53}

O/N=C(\C[SiH3])c1ccccc1

{"conformer": "1", "shape": "H12-O1-N2-C3 -179°; N2-C3-C4-Si5 84°; N2-C3-C6-C7 -161°", "delta_e_kj_per_mol": 0.00}
{"conformer": "2", "shape": "H12-O1-N2-C3 -178°; N2-C3-C4-Si5 -89°; N2-C3-C6-C7 22°", "delta_e_kj_per_mol": 1.84}
{"conformer": "3", "shape": "H12-O1-N2-C3 -178°; N2-C3-C4-Si5 -86°; N2-C3-C6-C7 33°", "delta_e_kj_per_mol": 2.08}

O/N=C(/Cc1ccc(Cl)cc1)C(F)(F)F

{"conformer": "1", "shape": "H16-O1-N2-C3 179°; N2-C3-C4-C5 -107°; C3-C4-C5-C6 61°; N2-C3-C12-F13 63°", "delta_e_kj_per_mol": 0.00}
{"conformer": "2", "shape": "H16-O1-N2-C3 -179°; N2-C3-C4-C5 1°; C3-C4-C5-C6 -89°; N2-C3-C12-F13 60°", "delta_e_kj_per_mol": 5.29}

O/N=C(\Cc1ccc(Cl)cc1)C(F)F

{"conformer": "1", "shape": "H15-O1-N2-C3 179°; N2-C3-C4-C5 83°; C3-C4-C5-C6 -94°; N2-C3-C12-F13 120°", "delta_e_kj_per_mol": 0.00}
{"conformer": "2", "shape": "H15-O1-N2-C3 -180°; N2-C3-C4-C5 77°; C3-C4-C5-C6 81°; N2-C3-C12-F13 -124°", "delta_e_kj_per_mol": 0.01}
{"conformer": "3", "shape": "H15-O1-N2-C3 177°; N2-C3-C4-C5 91°; C3-C4-C5-C6 101°; N2-C3-C12-F13 -126°", "delta_e_kj_per_mol": 0.20}
{"conformer": "4", "shape": "H15-O1-N2-C3 177°; N2-C3-C4-C5 94°; C3-C4-C5-C6 110°; N2-C3-C12-F13 -126°", "delta_e_kj_per_mol": 0.45}
{"conformer": "5", "shape": "H15-O1-N2-C3 178°; N2-C3-C4-C5 112°; C3-C4-C5-C6 -69°; N2-C3-C12-F13 14°", "delta_e_kj_per_mol": 11.35}

O/N=C(/Cc1ccc(Cl)cc1)c1ccc(Cl)cc1

{"conformer": "1", "shape": "H19-O1-N2-C3 -177°; N2-C3-C4-C5 112°; C3-C4-C5-C6 101°; N2-C3-C12-C13 128°", "delta_e_kj_per_mol": 0.00}
{"conformer": "2", "shape": "H19-O1-N2-C3 -177°; N2-C3-C4-C5 112°; C3-C4-C5-C6 -79°; N2-C3-C12-C13 130°", "delta_e_kj_per_mol": 0.00}
{"conformer": "3", "shape": "H19-O1-N2-C3 176°; N2-C3-C4-C5 -114°; C3-C4-C5-C6 -114°; N2-C3-C12-C13 53°", "delta_e_kj_per_mol": 0.04}
{"conformer": "4", "shape": "H19-O1-N2-C3 -176°; N2-C3-C4-C5 117°; C3-C4-C5-C6 120°; N2-C3-C12-C13 -46°", "delta_e_kj_per_mol": 0.33}
{"conformer": "5", "shape": "H19-O1-N2-C3 179°; N2-C3-C4-C5 110°; C3-C4-C5-C6 -60°; N2-C3-C12-C13 62°", "delta_e_kj_per_mol": 1.21}